A relaxed molecule, computed positions (Å). Atoms in no particular order

atom x y z
F1 4.870 0.506 0.480
H2 -3.197 2.371 -1.732
C3 -2.095 -1.763 0.162
H4 -1.710 -0.210 1.569
C5 1.958 -1.036 -0.966
C6 4.261 -0.485 -0.177
F7 4.779 -1.634 0.282
H8 -2.599 0.274 -1.127
C9 -1.491 -0.423 0.522
C10 2.772 -0.445 -0.004
H11 -3.729 3.239 -0.279
H12 -0.051 -1.491 -1.542
O13 -1.636 2.229 1.157
C14 -2.868 2.835 -0.806
H15 0.393 0.611 2.160
F16 4.615 -0.390 -1.464
O17 -1.790 -2.700 1.067
C18 -2.152 1.877 0.110
N19 -2.119 0.582 -0.299
H20 2.397 -1.484 -1.846
C21 0.582 -1.039 -0.790
O22 -2.747 -1.975 -0.828
C23 0.838 0.132 1.299
C24 0.017 -0.460 0.346
H25 2.855 0.607 1.861
H26 -2.198 3.660 -1.032
C27 2.217 0.139 1.126
H28 -2.172 -3.530 0.753

Bonds of each atom but hydrogen, with their lengths:
F1: C6 1.336
C3: C9 1.513, O17 1.338, O22 1.204
C5: C10 1.392, H20 1.081, C21 1.387
C6: F1 1.336, F7 1.341, C10 1.500, F16 1.338
F7: C6 1.341
C9: C3 1.513, H4 1.091, N19 1.442, C24 1.519
C10: C5 1.392, C6 1.500, C27 1.388
O13: C18 1.219
C14: H2 1.087, H11 1.087, C18 1.506, H26 1.087
F16: C6 1.338
O17: C3 1.338, H28 0.966
C18: O13 1.219, C14 1.506, N19 1.358
N19: H8 1.005, C9 1.442, C18 1.358
C21: C5 1.387, H12 1.082, C24 1.395
O22: C3 1.204
C23: H15 1.081, C24 1.390, C27 1.390
C24: C9 1.519, C21 1.395, C23 1.390
C27: C10 1.388, C23 1.390, H25 1.080

Double bonds: C3=O22, O13=C18
Aromatic bonds: C5:C10, C5:C21, C10:C27, C21:C24, C23:C24, C23:C27

SMILES: CC(=O)N[C@@H](C(=O)O)c1ccc(C(F)(F)F)cc1

Atoms in the order of the SMILES: C14, C18, O13, N19, C9, C3, O22, O17, C24, C23, C27, C10, C6, F7, F16, F1, C5, C21